**Bonds broken and formed, computed (gas phase, 298.15 K, bond dissociation enthalpies in kcal/mol, machine-learned potential, ±0.5 kcal/mol)**

CN(C)CCCC(F)(F)F + OO → CN(C)CCO + OCC(F)(F)F: ΔH -47.5 kcal/mol
  broken: C-C in CN(C)CCCC(F)(F)F 93.5, O-O in OO 50.1
  formed: C-O in CN(C)CCO 96.0, C-O in OCC(F)(F)F 95.1

CN(C)CCCC(N)=O + C → CCCN(C)C + CC(N)=O: ΔH 5.5 kcal/mol
  broken: C-C in CN(C)CCCC(N)=O 88.4, C-H in C 104.7
  formed: C-C in CCCN(C)C 89.1, C-H in CC(N)=O 98.5

CN(C)CCCC=O + Cl → CN(C)CCCl + CC=O: ΔH 7.0 kcal/mol
  broken: C-C in CN(C)CCCC=O 83.2, Cl-H in Cl 103.0
  formed: C-Cl in CN(C)CCCl 83.9, C-H in CC=O 95.3

CN(C)CCCCN + [H][H] → CN + CCCN(C)C: ΔH -7.8 kcal/mol
  broken: C-C in CN(C)CCCCN 82.0, H-H in [H][H] 104.1
  formed: C-H in CN 92.7, C-H in CCCN(C)C 101.2

CN(C)CCCCc1ccccc1 + Cl → CN(C)CCCCl + Cc1ccccc1: ΔH 5.6 kcal/mol
  broken: C-C in CN(C)CCCCc1ccccc1 77.7, Cl-H in Cl 103.0
  formed: C-Cl in CN(C)CCCCl 85.6, C-H in Cc1ccccc1 89.5

CN(C)CCCOO + [H][H] → CN(C)CCCO + O: ΔH -74.2 kcal/mol
  broken: O-O in CN(C)CCCOO 47.8, H-H in [H][H] 104.1
  formed: O-H in CN(C)CCCO 107.5, O-H in O 118.6

COC(=O)CCCC(=O)OC + C → COC(=O)CC(C)CC(=O)OC + [H][H]: ΔH 11.2 kcal/mol
  broken: C-H in COC(=O)CCCC(=O)OC 100.0, C-H in C 104.7
  formed: C-C in COC(=O)CC(C)CC(=O)OC 89.4, H-H in [H][H] 104.1